## Geometry (calculated, gas phase, Å, at the energy minimum)

18
C5H9F2NO
C -0.5320 -0.6521 -1.3273
C 0.4189 -1.8069 -1.5120
H -2.2744 -0.0425 1.0298
C -1.2848 -0.2295 1.4441
H 1.7053 2.9306 1.5516
C 1.3527 2.2398 0.7939
O 0.3426 1.4615 1.4332
H -1.4571 -1.0525 -0.9050
N 0.1087 0.3767 -0.5424
C -0.2425 0.5226 0.6689
H 2.1613 1.6016 0.4459
F 0.6042 -2.4505 -0.3262
F -0.1209 -2.7101 -2.3719
H -1.0927 -1.2987 1.3999
H 0.9392 2.7753 -0.0572
H -0.7537 -0.2547 -2.3174
H -1.2706 0.0975 2.4782
H 1.3959 -1.5081 -1.8861
SMILES: CO/C(C)=N/CC(F)F

18
C5H9F2NO
H 0.2113 3.4334 0.3523
O -0.7370 -1.0629 -0.1403
C 1.5469 -1.0622 -1.0565
H -1.4840 1.5892 -0.1476
C -0.6695 1.4531 0.5672
H 1.2604 -1.4170 -2.0461
H -0.5438 -2.7053 -1.4105
C -0.7555 -2.4668 -0.3698
H -1.0518 0.8566 1.3980
C -0.2785 2.8062 1.0943
H 1.8872 -1.9212 -0.4805
F -1.3883 3.4536 1.5463
C 0.4060 -0.3675 -0.3860
H -1.7620 -2.7890 -0.1263
F 0.5607 2.6765 2.1532
H -0.0471 -2.9813 0.2776
H 2.3592 -0.3517 -1.1537
N 0.4860 0.8565 -0.0714
SMILES: CO/C(C)=N\CC(F)F

21
C7H11NO2
C -0.8189 -0.5592 0.1704
C -2.0985 0.0346 -0.3195
H -2.3107 1.6913 1.0621
H -2.9358 2.0401 -0.5511
C 2.4238 -0.5210 0.0177
H -2.1887 -0.1318 -1.3907
H 1.8102 -2.4032 -0.8008
H -2.9529 -0.4313 0.1730
H 3.3750 -0.9122 0.3773
C -2.1388 1.5425 -0.0020
N 0.2007 2.5859 -0.5377
O -0.6365 -0.3325 1.5049
O 1.9743 0.4411 0.9730
C -0.8571 2.1713 -0.3223
H -0.1457 -1.2277 -1.6719
H 0.3172 -0.2144 1.6522
H 1.6069 1.1944 0.4968
H 2.5928 -0.0373 -0.9454
H 1.2920 -2.1262 0.8540
C 1.4086 -1.6494 -0.1226
C 0.0821 -1.1550 -0.6176
SMILES: N#CCC/C(O)=C/CCO

24
C7H14N2O
C 0.2666 -0.4051 1.0769
H 1.0977 -3.0060 1.2766
H 2.1667 -1.2234 3.6470
H -0.5858 0.1069 -3.3285
H 0.4554 0.6551 1.1655
C 1.9911 -0.7695 2.6733
H 2.0462 0.3120 2.7825
N 0.6695 -1.1420 2.2005
H -2.0639 3.3867 -1.4079
C -1.0850 1.7750 -2.3290
N -0.6412 1.1040 -3.4657
C -0.3399 -0.9135 -0.0056
C -1.8099 2.8991 -2.3353
C -0.5618 1.1916 -1.0543
H 0.5210 1.3481 -0.9890
H -2.1386 3.3554 -3.2582
H -0.5435 -1.9648 -0.1292
H -1.0435 1.6661 -0.1972
H -0.5426 -2.8161 1.9334
H 2.7866 -1.0896 1.9869
H 0.8241 -3.0315 3.0309
O -0.8271 -0.2011 -1.0671
C 0.5060 -2.5734 2.0971
H -1.1481 1.3361 -4.3037
SMILES: C=C(N)CO/C=C/N(C)C